Computed conformers (isolated molecules, atoms numbered as in the SMILES, hydrogens last, machine-learned potential, ±0.4 kJ/mol):

C[S@](=O)CC(=N)OC[Si](C)(C)C:

{"conformer": "1", "shape": "C1-S2-C4-C5 51°; S2-C4-C5-N6 62°; C4-C5-O7-C8 177°; C5-O7-C8-Si9 -173°; O7-C8-Si9-C10 59°", "energy_above_the_lowest_kj_per_mol": 0.00}
{"conformer": "2", "shape": "C1-S2-C4-C5 52°; S2-C4-C5-N6 60°; C4-C5-O7-C8 177°; C5-O7-C8-Si9 -178°; O7-C8-Si9-C10 177°", "energy_above_the_lowest_kj_per_mol": 0.06}
{"conformer": "3", "shape": "C1-S2-C4-C5 52°; S2-C4-C5-N6 55°; C4-C5-O7-C8 179°; C5-O7-C8-Si9 93°; O7-C8-Si9-C10 65°; hydrogen bond N6-H···O3 2.29 Å", "energy_above_the_lowest_kj_per_mol": 2.10}
{"conformer": "4", "shape": "C1-S2-C4-C5 55°; S2-C4-C5-N6 54°; C4-C5-O7-C8 -178°; C5-O7-C8-Si9 -88°; O7-C8-Si9-C10 -163°; hydrogen bond N6-H···O3 2.27 Å", "energy_above_the_lowest_kj_per_mol": 2.36}
{"conformer": "5", "shape": "C1-S2-C4-C5 177°; S2-C4-C5-N6 -46°; C4-C5-O7-C8 178°; C5-O7-C8-Si9 -177°; O7-C8-Si9-C10 60°; hydrogen bond N6-H···O3 2.24 Å", "energy_above_the_lowest_kj_per_mol": 4.80}

C[S@](=O)CC(=N)OCc1ccccc1:

{"conformer": "1", "shape": "C1-S2-C4-C5 51°; S2-C4-C5-N6 60°; C4-C5-O7-C8 170°; C5-O7-C8-C9 -82°; O7-C8-C9-C10 103°", "energy_above_the_lowest_kj_per_mol": 0.00}
{"conformer": "2", "shape": "C1-S2-C4-C5 53°; S2-C4-C5-N6 53°; C4-C5-O7-C8 -177°; C5-O7-C8-C9 84°; O7-C8-C9-C10 -100°; hydrogen bond N6-H···O3 2.25 Å", "energy_above_the_lowest_kj_per_mol": 6.41}
{"conformer": "3", "shape": "C1-S2-C4-C5 52°; S2-C4-C5-N6 59°; C4-C5-O7-C8 179°; C5-O7-C8-C9 -180°; O7-C8-C9-C10 112°", "energy_above_the_lowest_kj_per_mol": 6.68}
{"conformer": "4", "shape": "C1-S2-C4-C5 179°; S2-C4-C5-N6 -49°; C4-C5-O7-C8 177°; C5-O7-C8-C9 -86°; O7-C8-C9-C10 -78°; hydrogen bond N6-H···O3 2.26 Å", "energy_above_the_lowest_kj_per_mol": 10.25}
{"conformer": "5", "shape": "C1-S2-C4-C5 177°; S2-C4-C5-N6 -44°; C4-C5-O7-C8 178°; C5-O7-C8-C9 -179°; O7-C8-C9-C10 89°; hydrogen bond N6-H···O3 2.22 Å", "energy_above_the_lowest_kj_per_mol": 10.98}

C[S@](=O)COC(=N)CCN:

{"conformer": "1", "shape": "C1-S2-C4-O5 53°; S2-C4-O5-C6 -107°; C4-O5-C6-N7 4°; O5-C6-C8-C9 -156°; C6-C8-C9-N10 -65°; hydrogen bond N7-H···N10 2.17 Å", "energy_above_the_lowest_kj_per_mol": 0.00}
{"conformer": "2", "shape": "C1-S2-C4-O5 -69°; S2-C4-O5-C6 -85°; C4-O5-C6-N7 -5°; O5-C6-C8-C9 -65°; C6-C8-C9-N10 -57°", "energy_above_the_lowest_kj_per_mol": 1.64}
{"conformer": "3", "shape": "C1-S2-C4-O5 -66°; S2-C4-O5-C6 -85°; C4-O5-C6-N7 1°; O5-C6-C8-C9 81°; C6-C8-C9-N10 64°", "energy_above_the_lowest_kj_per_mol": 2.28}
{"conformer": "4", "shape": "C1-S2-C4-O5 -67°; S2-C4-O5-C6 -175°; C4-O5-C6-N7 -4°; O5-C6-C8-C9 157°; C6-C8-C9-N10 64°; hydrogen bond N7-H···N10 2.19 Å", "energy_above_the_lowest_kj_per_mol": 2.45}
{"conformer": "5", "shape": "C1-S2-C4-O5 -175°; S2-C4-O5-C6 -177°; C4-O5-C6-N7 0°; O5-C6-C8-C9 -155°; C6-C8-C9-N10 -65°; hydrogen bond N7-H···N10 2.19 Å", "energy_above_the_lowest_kj_per_mol": 4.13}

C[S@](=O)COC(=N)C[N+](=O)[O-]:

{"conformer": "1", "shape": "C1-S2-C4-O5 44°; S2-C4-O5-C6 90°; C4-O5-C6-N7 -35°; O5-C6-C8-N9 -62°; C6-C8-N9-O10 -25°; hydrogen bond N7-H···O3 1.96 Å", "energy_above_the_lowest_kj_per_mol": 0.00}
{"conformer": "2", "shape": "C1-S2-C4-O5 54°; S2-C4-O5-C6 -108°; C4-O5-C6-N7 3°; O5-C6-C8-N9 -157°; C6-C8-N9-O10 -66°; hydrogen bond N7-H···O10 2.19 Å", "energy_above_the_lowest_kj_per_mol": 2.64}
{"conformer": "3", "shape": "C1-S2-C4-O5 -171°; S2-C4-O5-C6 -90°; C4-O5-C6-N7 29°; O5-C6-C8-N9 62°; C6-C8-N9-O10 -157°; hydrogen bond N7-H···O3 2.01 Å", "energy_above_the_lowest_kj_per_mol": 3.64}
{"conformer": "4", "shape": "C1-S2-C4-O5 -175°; S2-C4-O5-C6 -179°; C4-O5-C6-N7 0°; O5-C6-C8-N9 -161°; C6-C8-N9-O10 -63°; hydrogen bond N7-H···O10 2.20 Å", "energy_above_the_lowest_kj_per_mol": 5.85}
{"conformer": "5", "shape": "C1-S2-C4-O5 54°; S2-C4-O5-C6 177°; C4-O5-C6-N7 0°; O5-C6-C8-N9 -94°; C6-C8-N9-O10 99°", "energy_above_the_lowest_kj_per_mol": 10.23}

C[S@](=O)COC(=N)C[Si](C)(C)C:

{"conformer": "1", "shape": "C1-S2-C4-O5 -174°; S2-C4-O5-C6 80°; C4-O5-C6-N7 5°; O5-C6-C8-Si9 79°; C6-C8-Si9-C10 54°", "energy_above_the_lowest_kj_per_mol": 0.00}
{"conformer": "2", "shape": "C1-S2-C4-O5 61°; S2-C4-O5-C6 -107°; C4-O5-C6-N7 5°; O5-C6-C8-Si9 -78°; C6-C8-Si9-C10 63°", "energy_above_the_lowest_kj_per_mol": 3.58}
{"conformer": "3", "shape": "C1-S2-C4-O5 -69°; S2-C4-O5-C6 -91°; C4-O5-C6-N7 -1°; O5-C6-C8-Si9 -97°; C6-C8-Si9-C10 53°", "energy_above_the_lowest_kj_per_mol": 4.40}
{"conformer": "4", "shape": "C1-S2-C4-O5 -177°; S2-C4-O5-C6 -159°; C4-O5-C6-N7 -6°; O5-C6-C8-Si9 -77°; C6-C8-Si9-C10 -53°", "energy_above_the_lowest_kj_per_mol": 5.83}
{"conformer": "5", "shape": "C1-S2-C4-O5 -67°; S2-C4-O5-C6 -173°; C4-O5-C6-N7 -3°; O5-C6-C8-Si9 -88°; C6-C8-Si9-C10 176°", "energy_above_the_lowest_kj_per_mol": 7.82}